## Effects of one substituent, calculated (isolated molecules, 298.15 K, machine-learned potential, ±0.5 kcal/mol)

### Bond dissociation enthalpy

{"substituent": "fluoromethyl", "molecule": "CNC(=O)C(N)CF", "product": "CNC(=O)[CH]CF + [NH2]", "bond_dissociation_enthalpy_kcal_per_mol": 84.8}
{"substituent": "4-methoxyphenyl", "molecule": "CNC(=O)C(N)c1ccc(OC)cc1", "product": "CNC(=O)[CH]c1ccc(OC)cc1 + [NH2]", "bond_dissociation_enthalpy_kcal_per_mol": 75.1}
{"substituent": "2-furyl", "molecule": "CNC(=O)C(N)c1ccco1", "product": "CNC(=O)[CH]c1ccco1 + [NH2]", "bond_dissociation_enthalpy_kcal_per_mol": 67.6}
{"substituent": "difluoromethyl", "molecule": "CNC(=O)C(N)C(F)F", "product": "CNC(=O)[CH]C(F)F + [NH2]", "bond_dissociation_enthalpy_kcal_per_mol": 87.5}
{"substituent": "methylthio", "molecule": "CNC(=O)C(N)SC", "product": "CNC(=O)[CH]SC + [NH2]", "bond_dissociation_enthalpy_kcal_per_mol": 77.3}
{"substituent": "trifluoromethoxy", "molecule": "CNC(=O)C(N)OC(F)(F)F", "product": "CNC(=O)[CH]OC(F)(F)F + [NH2]", "bond_dissociation_enthalpy_kcal_per_mol": 85.8}
{"substituent": "ethynyl", "molecule": "C#CC(N)C(=O)NC", "product": "C#C[CH]C(=O)NC + [NH2]", "bond_dissociation_enthalpy_kcal_per_mol": 70.9}
{"substituent": "methyl", "molecule": "CNC(=O)C(C)N", "product": "C[CH]C(=O)NC + [NH2]", "bond_dissociation_enthalpy_kcal_per_mol": 82.4}
{"substituent": "tert-butyl", "molecule": "CNC(=O)C(N)C(C)(C)C", "product": "CNC(=O)[CH]C(C)(C)C + [NH2]", "bond_dissociation_enthalpy_kcal_per_mol": 82.4}
{"substituent": "4-pyridyl", "molecule": "CNC(=O)C(N)c1ccncc1", "product": "CNC(=O)[CH]c1ccncc1 + [NH2]", "bond_dissociation_enthalpy_kcal_per_mol": 74.4}
{"substituent": "acetyl", "molecule": "CNC(=O)C(N)C(C)=O", "product": "CNC(=O)[CH]C(C)=O + [NH2]", "bond_dissociation_enthalpy_kcal_per_mol": 79.7}
{"substituent": "allyl", "molecule": "C=CCC(N)C(=O)NC", "product": "C=CC[CH]C(=O)NC + [NH2]", "bond_dissociation_enthalpy_kcal_per_mol": 84.3}
{"substituent": "methoxymethyl", "molecule": "CNC(=O)C(N)COC", "product": "CNC(=O)[CH]COC + [NH2]", "bond_dissociation_enthalpy_kcal_per_mol": 85.3}
{"substituent": "carbamoyl", "molecule": "CNC(=O)C(N)C(N)=O", "product": "CNC(=O)[CH]C(N)=O + [NH2]", "bond_dissociation_enthalpy_kcal_per_mol": 84.1}
{"substituent": "propynyl", "molecule": "CC#CC(N)C(=O)NC", "product": "CC#C[CH]C(=O)NC + [NH2]", "bond_dissociation_enthalpy_kcal_per_mol": 70.3}
{"substituent": "H", "molecule": "CNC(=O)CN", "product": "[CH2]C(=O)NC + [NH2]", "bond_dissociation_enthalpy_kcal_per_mol": 84.2}
{"substituent": "silyl", "molecule": "CNC(=O)C(N)[SiH3]", "product": "CNC(=O)[CH][SiH3] + [NH2]", "bond_dissociation_enthalpy_kcal_per_mol": 80.0}
{"substituent": "isopropenyl", "molecule": "C=C(C)C(N)C(=O)NC", "product": "C=C(C)[CH]C(=O)NC + [NH2]", "bond_dissociation_enthalpy_kcal_per_mol": 75.5}
{"substituent": "benzyl", "molecule": "CNC(=O)C(N)Cc1ccccc1", "product": "CNC(=O)[CH]Cc1ccccc1 + [NH2]", "bond_dissociation_enthalpy_kcal_per_mol": 84.1}
{"substituent": "4-chlorophenyl", "molecule": "CNC(=O)C(N)c1ccc(Cl)cc1", "product": "CNC(=O)[CH]c1ccc(Cl)cc1 + [NH2]", "bond_dissociation_enthalpy_kcal_per_mol": 72.8}
{"substituent": "bromo", "molecule": "CNC(=O)C(N)Br", "product": "CNC(=O)[CH]Br + [NH2]", "bond_dissociation_enthalpy_kcal_per_mol": 85.6}
{"substituent": "carboxy", "molecule": "CNC(=O)C(N)C(=O)O", "product": "CNC(=O)[CH]C(=O)O + [NH2]", "bond_dissociation_enthalpy_kcal_per_mol": 83.4}
{"substituent": "dimethylphosphino", "molecule": "CNC(=O)C(N)P(C)C", "product": "CNC(=O)[CH]P(C)C + [NH2]", "bond_dissociation_enthalpy_kcal_per_mol": 80.7}
{"substituent": "methoxy", "molecule": "CNC(=O)C(N)OC", "product": "CNC(=O)[CH]OC + [NH2]", "bond_dissociation_enthalpy_kcal_per_mol": 81.1}
{"substituent": "carboxymethyl", "molecule": "CNC(=O)C(N)CC(=O)O", "product": "CNC(=O)[CH]CC(=O)O + [NH2]", "bond_dissociation_enthalpy_kcal_per_mol": 83.0}
{"substituent": "cyano", "molecule": "CNC(=O)C(N)C#N", "product": "CNC(=O)[CH]C#N + [NH2]", "bond_dissociation_enthalpy_kcal_per_mol": 75.3}
{"substituent": "2-hydroxyethyl", "molecule": "CNC(=O)C(N)CCO", "product": "CNC(=O)[CH]CCO + [NH2]", "bond_dissociation_enthalpy_kcal_per_mol": 82.6}
{"substituent": "ethyl", "molecule": "CCC(N)C(=O)NC", "product": "CC[CH]C(=O)NC + [NH2]", "bond_dissociation_enthalpy_kcal_per_mol": 82.8}
{"substituent": "amino", "molecule": "CNC(=O)C(N)N", "product": "CNC(=O)[CH]N + [NH2]", "bond_dissociation_enthalpy_kcal_per_mol": 74.6}
{"substituent": "aminomethyl", "molecule": "CNC(=O)C(N)CN", "product": "CNC(=O)[CH]CN + [NH2]", "bond_dissociation_enthalpy_kcal_per_mol": 85.4}
{"substituent": "fluoro", "molecule": "CNC(=O)C(N)F", "product": "CNC(=O)[CH]F + [NH2]", "bond_dissociation_enthalpy_kcal_per_mol": 88.7}
{"substituent": "dimethylamino", "molecule": "CNC(=O)C(N)N(C)C", "product": "CNC(=O)[CH]N(C)C + [NH2]", "bond_dissociation_enthalpy_kcal_per_mol": 79.9}
{"substituent": "hydroxy", "molecule": "CNC(=O)C(N)O", "product": "CNC(=O)[CH]O + [NH2]", "bond_dissociation_enthalpy_kcal_per_mol": 80.4}
{"substituent": "dihydroxyboryl", "molecule": "CNC(=O)C(N)B(O)O", "product": "CNC(=O)[CH]B(O)O + [NH2]", "bond_dissociation_enthalpy_kcal_per_mol": 83.1}
{"substituent": "cyclobutyl", "molecule": "CNC(=O)C(N)C1CCC1", "product": "CNC(=O)[CH]C1CCC1 + [NH2]", "bond_dissociation_enthalpy_kcal_per_mol": 82.5}
{"substituent": "2-thienyl", "molecule": "CNC(=O)C(N)c1cccs1", "product": "CNC(=O)[CH]c1cccs1 + [NH2]", "bond_dissociation_enthalpy_kcal_per_mol": 72.4}
{"substituent": "methoxycarbonyl", "molecule": "CNC(=O)C(N)C(=O)OC", "product": "CNC(=O)[CH]C(=O)OC + [NH2]", "bond_dissociation_enthalpy_kcal_per_mol": 78.5}
{"substituent": "trimethylsilyl", "molecule": "CNC(=O)C(N)[Si](C)(C)C", "product": "CNC(=O)[CH][Si](C)(C)C + [NH2]", "bond_dissociation_enthalpy_kcal_per_mol": 80.9}
{"substituent": "chloromethyl", "molecule": "CNC(=O)C(N)CCl", "product": "CNC(=O)[CH]CCl + [NH2]", "bond_dissociation_enthalpy_kcal_per_mol": 84.5}
{"substituent": "chloro", "molecule": "CNC(=O)C(N)Cl", "product": "CNC(=O)[CH]Cl + [NH2]", "bond_dissociation_enthalpy_kcal_per_mol": 83.6}

### Proton affinity

{"substituent": "ethynyl", "molecule": "C#CCOC(=O)NCC(C)C", "product": "C#CC[OH+]C(=O)NCC(C)C", "proton_affinity_kcal_per_mol": 183.2}
{"substituent": "phenyl", "molecule": "CC(C)CNC(=O)OCc1ccccc1", "product": "CC(C)CNC(=O)[OH+]Cc1ccccc1", "proton_affinity_kcal_per_mol": 190.8}
{"substituent": "mercapto", "molecule": "CC(C)CNC(=O)OCS", "product": "CC(C)CNC(=O)[OH+]CS", "proton_affinity_kcal_per_mol": 182.4}
{"substituent": "ethyl", "molecule": "CCCOC(=O)NCC(C)C", "product": "CCC[OH+]C(=O)NCC(C)C", "proton_affinity_kcal_per_mol": 186.9}
{"substituent": "benzyl", "molecule": "CC(C)CNC(=O)OCCc1ccccc1", "product": "CC(C)CNC(=O)[OH+]CCc1ccccc1", "proton_affinity_kcal_per_mol": 192.7}
{"substituent": "carboxy", "molecule": "CC(C)CNC(=O)OCC(=O)O", "product": "CC(C)CNC(=O)[OH+]CC(=O)O", "proton_affinity_kcal_per_mol": 187.5}
{"substituent": "acetyl", "molecule": "CC(=O)COC(=O)NCC(C)C", "product": "CC(=O)C[OH+]C(=O)NCC(C)C", "proton_affinity_kcal_per_mol": 193.7}
{"substituent": "methyl", "molecule": "CCOC(=O)NCC(C)C", "product": "CC[OH+]C(=O)NCC(C)C", "proton_affinity_kcal_per_mol": 185.8}
{"substituent": "formyl", "molecule": "CC(C)CNC(=O)OCC=O", "product": "CC(C)CNC(=O)[OH+]CC=O", "proton_affinity_kcal_per_mol": 187.2}
{"substituent": "tert-butyl", "molecule": "CC(C)CNC(=O)OCC(C)(C)C", "product": "CC(C)CNC(=O)[OH+]CC(C)(C)C", "proton_affinity_kcal_per_mol": 188.2}
{"substituent": "hydroxy", "molecule": "CC(C)CNC(=O)OCO", "product": "CC(C)CNC(=O)[OH+]CO", "proton_affinity_kcal_per_mol": 182.4}
{"substituent": "H", "molecule": "COC(=O)NCC(C)C", "product": "C[OH+]C(=O)NCC(C)C", "proton_affinity_kcal_per_mol": 182.8}
{"substituent": "methylthio", "molecule": "CSCOC(=O)NCC(C)C", "product": "CSC[OH+]C(=O)NCC(C)C", "proton_affinity_kcal_per_mol": 186.7}
{"substituent": "hydroxymethyl", "molecule": "CC(C)CNC(=O)OCCO", "product": "CC(C)CNC(=O)[OH+]CCO", "proton_affinity_kcal_per_mol": 191.2}
{"substituent": "cyclopropyl", "molecule": "CC(C)CNC(=O)OCC1CC1", "product": "CC(C)CNC(=O)[OH+]CC1CC1", "proton_affinity_kcal_per_mol": 189.4}
{"substituent": "methoxycarbonyl", "molecule": "COC(=O)COC(=O)NCC(C)C", "product": "COC(=O)C[OH+]C(=O)NCC(C)C", "proton_affinity_kcal_per_mol": 192.1}
{"substituent": "vinyl", "molecule": "C=CCOC(=O)NCC(C)C", "product": "C=CC[OH+]C(=O)NCC(C)C", "proton_affinity_kcal_per_mol": 187.2}
{"substituent": "isopropyl", "molecule": "CC(C)CNC(=O)OCC(C)C", "product": "CC(C)CNC(=O)[OH+]CC(C)C", "proton_affinity_kcal_per_mol": 187.5}